Electron affinities of radicals, calculated (gas phase, 298.15 K, machine-learned potential, ±1.9 kJ/mol):

{"radical": "[CH2]S(=O)C1=NOCC1", "anion": "[CH2-]S(=O)C1=NOCC1", "electron_affinity_kj_per_mol": 202.6}